**Bond lengths and angles, computed (isolated molecules, atoms numbered as in the SMILES, hydrogens last)**

OB(O)N1C[C@@H]2CSCC[C@H]2CN(CC2CCCCC2)C1

bond,length (Å)
O1-B2,1.374
B2-O3,1.378
B2-N4,1.415
N4-C5,1.448
C5-C6,1.543
C6-C7,1.527
C7-S8,1.805
S8-C9,1.805
C9-C10,1.520
C10-C11,1.531
C11-C12,1.542
C12-N13,1.459
N13-C14,1.461
C14-C15,1.535
C15-C16,1.529
C16-C17,1.525
C17-C18,1.525
C18-C19,1.525
C19-C20,1.525
N13-C21,1.444
C21-N4,1.461
C11-C6,1.535
C20-C15,1.528

angle,value (degrees)
O1-B2-O3,117.0
O1-B2-N4,118.8
O3-B2-N4,124.2
B2-N4-C5,124.0
B2-N4-C21,121.9
C5-N4-C21,114.1
N4-C5-C6,116.4
C5-C6-C7,111.0
C5-C6-C11,113.7
C7-C6-C11,110.1
C6-C7-S8,113.0
C7-S8-C9,98.0
S8-C9-C10,112.9
C9-C10-C11,112.6

OB(O)N1CC[C@@H](Br)SC1

bond,length (Å)
O1-B2,1.370
B2-O3,1.373
B2-N4,1.422
N4-C5,1.452
C5-C6,1.531
C6-C7,1.515
C7-Br8,1.942
C7-S9,1.806
S9-C10,1.830
C10-N4,1.429

angle,value (degrees)
O1-B2-O3,117.5
O1-B2-N4,117.9
O3-B2-N4,124.6
B2-N4-C5,121.5
B2-N4-C10,124.2
C5-N4-C10,112.8
N4-C5-C6,112.2
C5-C6-C7,111.4
C6-C7-Br8,110.7
C6-C7-S9,113.0
Br8-C7-S9,107.1
C7-S9-C10,94.5
S9-C10-N4,113.2

OB(O)N1CC[C@@H](N[C@@H]2CC[C@@H]3CCCCC[C@H]3N2)C1

bond,length (Å)
O1-B2,1.373
B2-O3,1.381
B2-N4,1.407
N4-C5,1.462
C5-C6,1.530
C6-C7,1.537
C7-N8,1.455
N8-C9,1.444
C9-C10,1.528
C10-C11,1.524
C11-C12,1.528
C12-C13,1.528
C13-C14,1.530
C14-C15,1.530
C15-C16,1.530
C16-C17,1.530
C17-C18,1.526
C18-N19,1.466
C7-C20,1.525
C20-N4,1.463
N19-C9,1.473
C18-C12,1.533

angle,value (degrees)
O1-B2-O3,117.8
O1-B2-N4,119.1
O3-B2-N4,123.1
B2-N4-C5,125.0
B2-N4-C20,124.4
C5-N4-C20,110.6
N4-C5-C6,104.2
C5-C6-C7,102.9
C6-C7-N8,115.9
C6-C7-C20,100.6
N8-C7-C20,109.5
C7-N8-C9,117.4
N8-C9-C10,109.4
N8-C9-N19,114.0